Distorted molecules: computed positions (Å) and forces (kJ/mol/Å, ±0.9); atoms in the order of the SMILES, hydrogens last

**COc1ccc([C@H](C#N)CCF)cc1**

Energy above the relaxed shape: 39.7 kJ/mol

atom x y z Fx Fy Fz
C1 2.422 -3.533 0.598 -54.1 17.7 89.2
O2 1.827 -2.620 1.524 -6.8 104.7 -77.4
C3 1.299 -1.454 0.968 91.2 -234.2 -99.0
C4 1.221 -1.240 -0.412 39.1 -54.4 -50.6
C5 0.617 -0.080 -0.874 12.6 45.1 -59.4
C6 0.094 0.861 0.008 -24.1 14.6 112.5
C7 -0.592 2.110 -0.524 -89.0 -95.0 -6.1
C8 -0.261 3.295 0.263 -79.9 -286.6 -205.9
N9 -0.023 4.207 0.880 73.3 287.4 198.0
C10 -2.168 1.906 -0.570 141.3 131.2 223.5
C11 -2.588 0.763 -1.357 -94.7 -40.2 -104.8
F12 -2.153 0.926 -2.673 -2.6 -12.0 -2.5
C13 0.145 0.608 1.412 132.8 -124.0 -219.1
C14 0.808 -0.553 1.844 -132.3 163.6 238.8
H15 1.658 -3.943 -0.053 5.6 -4.5 -28.4
H16 2.793 -4.300 1.249 23.9 -51.4 5.3
H17 3.250 -3.099 0.057 9.2 23.1 -25.7
H18 1.646 -1.951 -1.152 -39.7 57.9 76.8
H19 0.605 0.126 -1.961 -9.8 -16.3 71.8
H20 -0.283 2.253 -1.554 16.7 21.0 -9.4
H21 -2.516 1.775 0.484 19.5 1.5 -69.0
H22 -2.581 2.835 -0.913 -39.9 36.7 -33.7
H23 -3.683 0.691 -1.371 25.1 -4.5 -8.2
H24 -2.178 -0.149 -0.984 28.9 -66.5 14.9
H25 -0.187 1.330 2.096 -49.0 73.9 81.0
H26 0.876 -0.756 2.942 2.9 11.3 -112.4

**N#C/C=C/C=N\CN**

Energy above the relaxed shape: 64.5 kJ/mol

atom x y z Fx Fy Fz
N1 -0.101 4.442 -1.008 -56.5 -110.1 37.5
C2 -0.526 3.444 -0.569 43.3 2.6 34.7
C3 -1.009 2.195 0.092 -28.8 528.3 -178.6
C4 -0.341 1.116 -0.055 -29.2 -456.4 79.1
C5 -0.920 -0.146 0.554 50.0 126.1 13.5
N6 -0.417 -1.310 0.612 24.5 20.9 -55.6
C7 0.860 -1.559 -0.143 -140.3 139.0 138.6
N8 1.271 -2.862 -0.015 2.6 -384.1 113.6
H9 -1.964 2.398 0.485 -88.9 -63.1 93.1
H10 0.527 1.045 -0.628 127.5 16.9 -61.0
H11 -1.842 0.085 1.086 -10.7 -39.7 4.9
H12 1.630 -0.910 0.214 47.7 56.2 50.3
H13 0.697 -1.285 -1.150 -20.8 0.5 -126.4
H14 1.330 -3.177 1.006 -8.6 83.9 -194.2
H15 0.569 -3.512 -0.439 88.5 79.0 50.4